**Geometry (computed, gas phase, Å, at the energy minimum)**

C=CC/C(O)=C/[SiH3], C5H10OSi:

Rotational constants (GHz): 3.770, 1.092, 0.883

17
C=CC/C(O)=C/[SiH3]
C -0.7615 2.6185 1.1999
C 0.2348 1.7791 0.9257
C 0.3138 0.3780 1.4383
C 0.2829 -0.6780 0.3700
O 0.6291 -1.8778 0.9102
C -0.0455 -0.4790 -0.9172
Si -0.0826 -1.7589 -2.2383
H -0.7691 3.6275 0.8146
H -1.5948 2.3148 1.8204
H 1.0535 2.1097 0.2965
H -0.5041 0.1810 2.1352
H 1.2394 0.2325 2.0007
H 0.5746 -2.5581 0.2307
H -0.3126 0.5396 -1.1716
H 0.3065 -3.0721 -1.6637
H -1.4285 -1.9084 -2.8245
H 0.8643 -1.4486 -3.3267

OB(O)/C=C(/B(O)O)C1CC1, C5H10B2O4:

Rotational constants (GHz): 1.441, 0.773, 0.527

21
OB(O)/C=C(/B(O)O)C1CC1
O 0.6822 -1.0535 -2.4894
B 0.6512 0.2999 -2.3183
O 1.1299 1.0820 -3.3256
C 0.0627 1.0459 -1.0721
C -0.3927 0.5462 0.0967
B -1.0782 1.5188 1.1278
O -1.6567 1.0727 2.2828
O -1.1202 2.8517 0.8616
C -0.3451 -0.9121 0.4524
C 0.2971 -1.3351 1.7543
C 0.9489 -1.6914 0.4523
H 0.3653 -1.5160 -1.7119
H 1.4485 0.5534 -4.0604
H -0.0339 2.1219 -1.1847
H -1.5450 0.1274 2.3960
H -1.5711 3.3365 1.5556
H -1.2319 -1.4777 0.1855
H -0.1603 -2.1296 2.3248
H 0.7742 -0.5615 2.3391
H 0.9318 -2.7289 0.1508
H 1.8432 -1.1505 0.1826

OB(O)/C=C(\B(O)O)C1CC1, C5H10B2O4:

Rotational constants (GHz): 1.337, 0.801, 0.531

21
OB(O)/C=C(\B(O)O)C1CC1
O -1.5113 2.1166 -1.6313
B -0.1798 2.0420 -1.3107
O 0.6046 3.0377 -1.8209
C 0.4255 0.8938 -0.4573
C -0.1445 -0.0315 0.3492
B -1.6888 -0.1586 0.7038
O -1.9827 -0.9963 1.7437
O -2.7193 0.4668 0.0921
C 0.6944 -1.0651 1.0249
C 1.0089 -2.3384 0.2739
C 2.1069 -1.3756 0.6324
H -1.7137 2.8944 -2.1554
H 1.5247 2.9613 -1.5691
H 1.5137 0.8505 -0.5117
H -2.9295 -1.0138 1.9012
H -2.4528 1.0653 -0.6189
H 0.4460 -1.2229 2.0646
H 0.9408 -3.2739 0.8069
H 0.7088 -2.3724 -0.7632
H 2.5608 -0.8232 -0.1757
H 2.7875 -1.6566 1.4214

C=C[C@@H](N/C=C/CN)S(C)(=O)=O, C7H14N2O2S:

Rotational constants (GHz): 1.604, 0.403, 0.366

26
C=C[C@@H](N/C=C/CN)S(C)(=O)=O
C 2.2099 -0.8997 1.0287
C 1.1115 -0.5375 1.6839
C -0.2571 -0.5228 1.0584
N -0.3673 -0.9149 -0.3142
C -0.0190 -0.0304 -1.3320
C 0.2990 1.2622 -1.2028
C 0.5489 2.1402 -2.3853
N 1.8825 2.7367 -2.2900
S -1.3181 -1.6446 2.0014
C -2.9407 -1.2249 1.4469
O -1.2041 -1.2993 3.3879
O -1.0240 -2.9786 1.5600
H 2.1772 -1.1938 -0.0111
H 3.1716 -0.8949 1.5187
H 1.1540 -0.2365 2.7223
H -0.7129 0.4631 1.1865
H -0.1434 -1.8848 -0.4746
H -0.0819 -0.4750 -2.3184
H 0.4179 1.7189 -0.2279
H 0.3854 1.5595 -3.3014
H -0.1686 2.9631 -2.3985
H 2.0505 3.3595 -3.0688
H 2.5861 2.0110 -2.3295
H -2.9778 -1.3239 0.3667
H -3.6069 -1.9388 1.9254
H -3.1729 -0.2137 1.7679

C=C[C@@H](N/C=C\CN)S(C)(=O)=O, C7H14N2O2S:

Rotational constants (GHz): 1.234, 0.599, 0.487

26
C=C[C@@H](N/C=C\CN)S(C)(=O)=O
C -2.4230 0.4058 -2.4359
C -1.7621 -0.1839 -1.4417
C -0.5361 0.4124 -0.8289
N -0.6049 0.6142 0.5890
C -0.8069 -0.4842 1.4322
C -0.2895 -0.6257 2.6594
C 0.6750 0.2976 3.3462
N 1.4912 1.0608 2.3966
S 0.9125 -0.6441 -1.2232
C 1.1763 -0.4142 -2.9571
O 2.0405 -0.0834 -0.5275
O 0.5526 -2.0172 -1.0027
H -2.1074 1.3615 -2.8342
H -3.3023 -0.0470 -2.8702
H -2.0856 -1.1428 -1.0608
H -0.3118 1.3713 -1.2987
H 0.1458 1.2035 0.9446
H -1.4690 -1.2467 1.0479
H -0.6040 -1.4955 3.2188
H 1.2805 -0.2990 4.0366
H 0.1264 1.0182 3.9593
H 2.0340 0.4346 1.8118
H 2.1408 1.6535 2.8937
H 0.2952 -0.7463 -3.4980
H 2.0341 -1.0350 -3.2057
H 1.3977 0.6316 -3.1513